Heats of reaction, calculated (gas phase, 298.15 K, ±0.017 to 0.04 eV)

reaction: type | heat of reaction (eV) | Gibbs energy of reaction (eV) | log10 K
- CNCCBr → CN=CCBr + hydrogen ([H][H]): reverse of the hydrogenation of the C=N bond | 0.934 | 0.543 | -9.2
- CN=CCN + hydrogen bromide (Br) → CN=CCBr + ammonia (N): reverse of the exchange of bromine for amino | -0.173 | -0.192 | 3.2
- ClCN=CCBr + hydrogen chloride (Cl) → CN=CCBr + chlorine (ClCl): reverse of the chlorination of a saturated carbon | 1.178 | 1.158 | -19.6
- C=NC + bromoethane (CCBr) → CN=CCBr + methane (C): reverse of the exchange of groups with methane | -0.282 | -0.216 | 3.6
- bromomethane (CBr) + CC=NC → CN=CCBr + methane (C): reverse of the exchange of groups with methane | -0.105 | -0.058 | 1.0
- CN=CCCl + hydrogen bromide (Br) → CN=CCBr + hydrogen chloride (Cl): reverse of the exchange of bromine for chlorine | -0.114 | -0.112 | 1.9
- CN=CC(Cl)Br + hydrogen chloride (Cl) → CN=CCBr + chlorine (ClCl): reverse of the chlorination of a saturated carbon | 1.112 | 1.090 | -18.4
- CC(=O)C1C(=O)C=CC(=O)C1Cl → CC(=O)C1=CC(=O)C=CC1=O + hydrogen chloride (Cl): reverse of the addition of hydrogen chloride to the C=C bond | 0.351 | -0.112 | 1.9
- CC(=O)C1=CC(O)C=CC1=O → CC(=O)C1=CC(=O)C=CC1=O + hydrogen ([H][H]): reverse of the hydrogenation of the C=O bond | 0.597 | 0.223 | -3.8
- CC(=O)C1=CC(=O)C=CC1=NO + water (O) → CC(=O)C1=CC(=O)C=CC1=O + hydroxylamine (NO): reverse of the oxime formation | 0.650 | 0.581 | -9.8
- COC(C)(O)C1=CC(=O)C=CC1=O → CC(=O)C1=CC(=O)C=CC1=O + methanol (CO): reverse of the addition of methanol to the carbonyl group | 0.458 | -0.145 | 2.5
- CC(=O)C1CC(=O)C=CC1=O → CC(=O)C1=CC(=O)C=CC1=O + hydrogen ([H][H]): reverse of the hydrogenation of the C=C bond | 1.129 | 0.754 | -12.7
- CN=C(C)C1=CC(=O)C=CC1=O + water (O) → CC(=O)C1=CC(=O)C=CC1=O + methylamine (CN): reverse of the imine formation with methylamine | 0.117 | 0.065 | -1.1
- CC1=CC(=O)C=CC1=O + acetaldehyde (CC=O) → CC(=O)C1=CC(=O)C=CC1=O + methane (C): reverse of the exchange of groups with methane | -0.158 | -0.061 | 1.0
- CC(=O)C1=CC(=O)C(Br)CC1=O → CC(=O)C1=CC(=O)C=CC1=O + hydrogen bromide (Br): reverse of the addition of hydrogen bromide to the C=C bond | 0.441 | -0.028 | 0.5
- CC(=O)OC(C[N+](=O)[O-])C(C)C → CC(=O)OC(C[N+](=O)[O-])C1CC1 + hydrogen ([H][H]): reverse of the opening of the three-membered ring with hydrogen | 1.612 | 1.239 | -20.9
- acetic acid (CC(=O)O) + O=[N+]([O-])CC(O)C1CC1 → CC(=O)OC(C[N+](=O)[O-])C1CC1 + water (O): reverse of the hydrolysis of the C(=O)-O bond | -0.101 | -0.050 | 0.8
- CC(=O)OC(C[N+](=O)[O-])C1CC1Cl + hydrogen chloride (Cl) → CC(=O)OC(C[N+](=O)[O-])C1CC1 + chlorine (ClCl): reverse of the chlorination of a saturated carbon | 1.195 | 1.170 | -19.8
- CCCC(C[N+](=O)[O-])OC(C)=O → CC(=O)OC(C[N+](=O)[O-])C1CC1 + hydrogen ([H][H]): reverse of the opening of the three-membered ring with hydrogen | 1.551 | 1.204 | -20.4
- CC(=O)OCC[N+](=O)[O-] + methylcyclopropane (CC1CC1) → CC(=O)OC(C[N+](=O)[O-])C1CC1 + methane (C): reverse of the exchange of groups with methane | -0.299 | -0.208 | 3.5
- O=C(CCl)OC(C[N+](=O)[O-])C1CC1 + hydrogen chloride (Cl) → CC(=O)OC(C[N+](=O)[O-])C1CC1 + chlorine (ClCl): reverse of the chlorination of a saturated carbon | 0.969 | 0.912 | -15.4
- CC(=O)OC(CN)C1CC1 + 2 water (O) → CC(=O)OC(C[N+](=O)[O-])C1CC1 + 3 hydrogen ([H][H]): reverse of the reduction of the nitro group with hydrogen | 4.525 | 4.385 | -74.1
- CSCOC(=O)C(Cl)C(N)=O + hydrogen chloride (Cl) → CSCOC(=O)CC(N)=O + chlorine (ClCl): reverse of the chlorination of a saturated carbon | 0.976 | 0.948 | -16.0
- CS(=O)COC(=O)CC(N)=O + water (O) → CSCOC(=O)CC(N)=O + hydrogen peroxide (OO): reverse of the oxidation of the sulfur atom with hydrogen peroxide | 2.231 | 2.131 | -36.0
- CSC(Cl)OC(=O)CC(N)=O + hydrogen chloride (Cl) → CSCOC(=O)CC(N)=O + chlorine (ClCl): reverse of the chlorination of a saturated carbon | 1.174 | 1.154 | -19.5
- CSCO + NC(=O)CC(=O)O → CSCOC(=O)CC(N)=O + water (O): reverse of the hydrolysis of the C(=O)-O bond | -0.103 | -0.020 | 0.3
- acetamide (CC(N)=O) + CSCOC(C)=O → CSCOC(=O)CC(N)=O + methane (C): reverse of the exchange of groups with methane | -0.119 | 0.071 | -1.2
- CSCOC(=O)CC(=O)O + ammonia (N) → CSCOC(=O)CC(N)=O + water (O): reverse of the hydrolysis of the C(=O)-N bond | -0.148 | -0.152 | 2.6
- CCC(=O)OCSC + formamide (NC=O) → CSCOC(=O)CC(N)=O + methane (C): reverse of the exchange of groups with methane | -0.366 | -0.236 | 4.0
- O=[N+]([O-])CC(=NCc1ccco1)OCCl + hydrogen chloride (Cl) → COC(C[N+](=O)[O-])=NCc1ccco1 + chlorine (ClCl): reverse of the chlorination of a saturated carbon | 1.227 | 1.172 | -19.8
- COC(C[N+](=O)[O-])=NCc1occc1[N+](=O)[O-] + water (O) → COC(C[N+](=O)[O-])=NCc1ccco1 + nitric acid (O[N+](=O)[O-]): reverse of the nitration of the aromatic ring with nitric acid | 1.247 | 1.154 | -19.5
- COC(C[N+](=O)[O-])NCc1ccco1 → COC(C[N+](=O)[O-])=NCc1ccco1 + hydrogen ([H][H]): reverse of the hydrogenation of the C=N bond | 0.721 | 0.342 | -5.8
- COC(C[N+](=O)[O-])=NCc1ccc(Cl)o1 + hydrogen chloride (Cl) → COC(C[N+](=O)[O-])=NCc1ccco1 + chlorine (ClCl): reverse of the chlorination of the aromatic ring | 1.151 | 1.115 | -18.9
- COC(C[N+](=O)[O-])=NCc1cc([N+](=O)[O-])co1 + water (O) → COC(C[N+](=O)[O-])=NCc1ccco1 + nitric acid (O[N+](=O)[O-]): reverse of the nitration of the aromatic ring with nitric acid | 1.140 | 1.070 | -18.1
- COC(=NCc1ccco1)C(Cl)[N+](=O)[O-] + hydrogen chloride (Cl) → COC(C[N+](=O)[O-])=NCc1ccco1 + chlorine (ClCl): reverse of the chlorination of a saturated carbon | 0.961 | 0.919 | -15.5
- COC(C)=NCc1ccco1 + nitromethane (C[N+](=O)[O-]) → COC(C[N+](=O)[O-])=NCc1ccco1 + methane (C): reverse of the exchange of groups with methane | 0.016 | 0.161 | -2.7
- COC(C[N+](=O)[O-])=NCc1cc(Cl)co1 + hydrogen chloride (Cl) → COC(C[N+](=O)[O-])=NCc1ccco1 + chlorine (ClCl): reverse of the chlorination of the aromatic ring | 1.117 | 1.086 | -18.4
- N#CCC1CCC1c1ccc([N+](=O)[O-])c([N+](=O)[O-])c1 + water (O) → N#CCC1CCC1c1ccc([N+](=O)[O-])cc1 + nitric acid (O[N+](=O)[O-]): reverse of the nitration of the aromatic ring with nitric acid | 0.840 | 0.764 | -12.9
- N#CCC1C(Cl)CC1c1ccc([N+](=O)[O-])cc1 + hydrogen chloride (Cl) → N#CCC1CCC1c1ccc([N+](=O)[O-])cc1 + chlorine (ClCl): reverse of the chlorination of a saturated carbon | 1.364 | 1.338 | -22.6
- N#CCC1CCC1c1ccc([N+](=O)[O-])cc1Cl + hydrogen chloride (Cl) → N#CCC1CCC1c1ccc([N+](=O)[O-])cc1 + chlorine (ClCl): reverse of the chlorination of the aromatic ring | 1.214 | 1.170 | -19.8
- N#CCC1CCC1c1ccc([N+](=O)[O-])cc1[N+](=O)[O-] + water (O) → N#CCC1CCC1c1ccc([N+](=O)[O-])cc1 + nitric acid (O[N+](=O)[O-]): reverse of the nitration of the aromatic ring with nitric acid | 1.079 | 0.998 | -16.9
- N#CCC1CCC1c1ccc([N+](=O)[O-])c(Cl)c1 + hydrogen chloride (Cl) → N#CCC1CCC1c1ccc([N+](=O)[O-])cc1 + chlorine (ClCl): reverse of the chlorination of the aromatic ring | 0.966 | 0.937 | -15.8
- N#CCC1(Cl)CCC1c1ccc([N+](=O)[O-])cc1 + hydrogen chloride (Cl) → N#CCC1CCC1c1ccc([N+](=O)[O-])cc1 + chlorine (ClCl): reverse of the chlorination of a saturated carbon | 1.335 | 1.282 | -21.7
- N#CCCCCCc1ccc([N+](=O)[O-])cc1 → N#CCC1CCC1c1ccc([N+](=O)[O-])cc1 + hydrogen ([H][H]): reverse of the opening of the four-membered ring with hydrogen | 1.346 | 1.003 | -17.0
- N#CCC1CCC1c1ccc(N)cc1 + 2 water (O) → N#CCC1CCC1c1ccc([N+](=O)[O-])cc1 + 3 hydrogen ([H][H]): reverse of the reduction of the nitro group with hydrogen | 4.736 | 4.603 | -77.8
- CC(C)CC(C)Br → CC=CC(C)C + hydrogen bromide (Br): reverse of the addition of hydrogen bromide to the C=C bond | 0.768 | 0.277 | -4.7
- CCC(Br)C(C)C → CC=CC(C)C + hydrogen bromide (Br): reverse of the addition of hydrogen bromide to the C=C bond | 0.749 | 0.259 | -4.4
- CC(C)CC(C)Cl → CC=CC(C)C + hydrogen chloride (Cl): reverse of the addition of hydrogen chloride to the C=C bond | 0.685 | 0.198 | -3.3
- CC=CC(C)CCl + hydrogen chloride (Cl) → CC=CC(C)C + chlorine (ClCl): reverse of the chlorination of a saturated carbon | 1.253 | 1.236 | -20.9
- CCC(Cl)C(C)C → CC=CC(C)C + hydrogen chloride (Cl): reverse of the addition of hydrogen chloride to the C=C bond | 0.665 | 0.178 | -3.0
- CC=CC + propane (CCC) → CC=CC(C)C + methane (C): reverse of the exchange of groups with methane | -0.174 | -0.124 | 2.1
- CC(C)C1CC=CCC1C → CC=CC(C)C + 1,3-butadiene (C=CC=C): reverse of the Diels-Alder reaction with 1,3-butadiene | 1.600 | 0.919 | -15.5
- CC=CC(C)(C)Cl + hydrogen chloride (Cl) → CC=CC(C)C + chlorine (ClCl): reverse of the chlorination of a saturated carbon | 1.411 | 1.364 | -23.0
- C#CC(C=C)CCCCBr → C#CC(C=C)CCC=C + hydrogen bromide (Br): reverse of the addition of hydrogen bromide to the C=C bond | 0.731 | 0.259 | -4.4
- C#CC(C=C)CCC1CC=CCC1 → C#CC(C=C)CCC=C + 1,3-butadiene (C=CC=C): reverse of the Diels-Alder reaction with 1,3-butadiene | 1.701 | 1.041 | -17.6
- acetylene (C#C) + C=CCCC(C)C=C → C#CC(C=C)CCC=C + methane (C): reverse of the exchange of groups with methane | -0.258 | -0.258 | 4.4
- C#CC(C=C)CCC(C)Br → C#CC(C=C)CCC=C + hydrogen bromide (Br): reverse of the addition of hydrogen bromide to the C=C bond | 0.853 | 0.374 | -6.3
- C#CC(CC)CCC=C → C#CC(C=C)CCC=C + hydrogen ([H][H]): reverse of the hydrogenation of the C=C bond | 1.339 | 0.966 | -16.3
- C#CCCCC=C + propene (C=CC) → C#CC(C=C)CCC=C + methane (C): reverse of the exchange of groups with methane | -0.111 | -0.017 | 0.3
- C#CC(C=C)C(Cl)CC=C + hydrogen chloride (Cl) → C#CC(C=C)CCC=C + chlorine (ClCl): reverse of the chlorination of a saturated carbon | 1.319 | 1.281 | -21.6
- C#CC(CCC=C)C(Br)CBr → C#CC(C=C)CCC=C + bromine (BrBr): reverse of the addition of bromine to the C=C bond | 1.294 | 0.801 | -13.5